Computed bonds broken and formed (isolated molecules, 298.15 K, bond dissociation enthalpies in kJ/mol, from a machine-learned potential, ±3 kJ/mol)

CN(Cc1ccccc1)C(=O)CC(N)=O + chlorine (ClCl) → hydrogen chloride (Cl) + CN(Cc1cccc(Cl)c1)C(=O)CC(N)=O: ΔH -121 kJ/mol
  broken: H-C in CN(Cc1ccccc1)C(=O)CC(N)=O 471, Cl-Cl in chlorine (ClCl) 242
  formed: H-Cl in hydrogen chloride (Cl) 431, C-Cl in CN(Cc1cccc(Cl)c1)C(=O)CC(N)=O 403